## Enthalpies of homolysis, computed (isolated molecules, 298.15 K, ±0.6 kcal/mol)

### CC(=O)OCC=C=O

bond: radicals formed; enthalpy of homolysis (kcal/mol)
C-C: [CH3] (methyl radical) + O=[C]OCC=C=O; 94.2
C-O: C[C]=O (acetyl radical) + [O]CC=C=O; 101.4
C-O: CC([O])=O + [CH2]C=C=O; 78.6
C-C: [CH2]OC(C)=O + [CH]=C=O; 92.9
C-H: [CH2]C(=O)OCC=C=O + [H] (hydrogen atom); 98.5
C-H: CC(=O)O[CH]C=C=O + [H] (hydrogen atom); 92.4
C-H: CC(=O)OC[C]=C=O + [H] (hydrogen atom); 103.6

### CC(C)(C)C(=C=O)Cc1ccc(N)cc1

C-C: [CH3] (methyl radical) + C[C](C)C(=C=O)Cc1ccc(N)cc1; 77.9
C-C: C[C](C)C (tert-butyl radical) + Nc1ccc(C[C]=C=O)cc1; 87.3
C-C: CC(C)(C)[C]=C=O + [CH2]c1ccc(N)cc1; 76.5
C-C: [CH2]C(=C=O)C(C)(C)C + Nc1cc[c]cc1; 92.1
C-N: CC(C)(C)C(=C=O)Cc1cc[c]cc1 + [NH2] (amino radical); 104.2
C-H: [CH2]C(C)(C)C(=C=O)Cc1ccc(N)cc1 + [H] (hydrogen atom); 101.9
C-H: CC(C)(C)C(=C=O)[CH]c1ccc(N)cc1 + [H] (hydrogen atom); 80.7
C-H: CC(C)(C)C(=C=O)Cc1[c]cc(N)cc1 + [H] (hydrogen atom); 112.6
C-H: CC(C)(C)C(=C=O)Cc1c[c]c(N)cc1 + [H] (hydrogen atom); 113.1
N-H: CC(C)(C)C(=C=O)Cc1ccc([NH])cc1 + [H] (hydrogen atom); 90.4

### CC(C)(C)CC(=C=O)c1ccc(F)cc1

C-C: [CH3] (methyl radical) + C[C](C)CC(=C=O)c1ccc(F)cc1; 87.0
C-C: C[C](C)C (tert-butyl radical) + [CH2]C(=C=O)c1ccc(F)cc1; 76.3
C-C: [CH2]C(C)(C)C + O=C=[C]c1ccc(F)cc1; 83.9
C-C: CC(C)(C)C[C]=C=O + Fc1cc[c]cc1; 103.8
C-F: CC(C)(C)CC(=C=O)c1cc[c]cc1 + [F] (fluorine atom); 126.5
C-H: [CH2]C(C)(C)CC(=C=O)c1ccc(F)cc1 + [H] (hydrogen atom); 102.1
C-H: CC(C)(C)[CH]C(=C=O)c1ccc(F)cc1 + [H] (hydrogen atom); 90.1
C-H: CC(C)(C)CC(=C=O)c1[c]cc(F)cc1 + [H] (hydrogen atom); 112.1
C-H: CC(C)(C)CC(=C=O)c1c[c]c(F)cc1 + [H] (hydrogen atom); 114.9